A distorted molecule, calculated positions (Å), relaxed positions (Å), forces (kcal/mol/Å, ±0.2) and work on the way back, half of force times distance (kcal/mol). Atoms in the order of the SMILES, hydrogens last

C/N=C\CC(C)C:

20
positions, relaxed positions, forces, work
C 1.850 1.694 1.207 1.824 1.700 1.187 -14.8 5.0 -12.9 0.3
N 0.770 1.209 2.072 0.767 1.197 2.057 21.0 11.7 -0.9 -0.1
C 0.180 0.160 1.706 0.154 0.137 1.715 -37.4 -10.9 31.9 0.8
C 0.326 -0.662 0.514 0.333 -0.716 0.493 -1.5 -59.1 -19.5 1.8
C -0.926 -0.672 -0.427 -0.914 -0.687 -0.400 18.5 -10.1 29.5 0.6
C -0.808 -1.751 -1.475 -0.804 -1.735 -1.499 -5.0 20.9 -28.6 0.5
C -1.110 0.688 -1.013 -1.126 0.700 -0.993 -48.6 18.7 15.0 0.7
H 2.249 2.589 1.649 2.239 2.601 1.628 4.7 7.6 1.6 0.0
H 2.656 0.982 1.069 2.631 0.974 1.069 2.7 -5.8 3.5 0.0
H 1.463 1.935 0.200 1.444 1.949 0.195 3.9 0.6 8.7 -0.1
H -0.613 -0.196 2.399 -0.632 -0.196 2.395 7.5 5.6 -8.1 -0.1
H 0.499 -1.746 0.823 0.508 -1.745 0.820 -6.8 27.7 -2.0 0.0
H 1.218 -0.424 -0.031 1.202 -0.406 -0.089 8.5 8.3 -13.0 0.4
H -1.782 -0.937 0.180 -1.778 -0.932 0.226 -6.6 3.6 8.7 0.2
H 0.031 -1.484 -2.129 0.062 -1.532 -2.133 -0.5 -8.6 0.4 0.2
H -0.682 -2.740 -1.081 -0.690 -2.736 -1.083 3.6 -9.2 6.6 0.0
H -1.712 -1.741 -2.115 -1.690 -1.730 -2.135 9.3 -1.9 7.1 0.0
H -0.296 0.940 -1.635 -0.297 0.956 -1.656 19.8 7.8 -21.1 0.3
H -1.198 1.474 -0.229 -1.187 1.463 -0.217 3.6 -12.8 -9.4 0.0
H -2.072 0.729 -1.575 -2.044 0.737 -1.579 18.0 1.1 2.3 0.3

Sum of the work: 5.7 kcal/mol. Energy above the relaxed shape: 5.7 kcal/mol